# Conformers, computed (gas phase, atoms numbered as in the SMILES, hydrogens last, machine-learned potential, ±0.1 kcal/mol)

## CCCC(N)N

| conformer | shape | ΔE (kcal/mol) |
| --- | --- | --- |
| 1 | C1-C2-C3-C4 -180°; C2-C3-C4-N5 -64°; C3-C4-N5-H15 -72°; C3-C4-N6-H17 -174° | 0.00 |
| 2 | C1-C2-C3-C4 -61°; C2-C3-C4-N5 -55°; C3-C4-N5-H15 -179°; C3-C4-N6-H17 179° | 0.40 |
| 3 | C1-C2-C3-C4 -177°; C2-C3-C4-N5 -60°; C3-C4-N5-H15 -51°; C3-C4-N6-H17 172° | 0.45 |
| 4 | C1-C2-C3-C4 -177°; C2-C3-C4-N5 -62°; C3-C4-N5-H15 -58°; C3-C4-N6-H17 -63° | 0.46 |
| 5 | C1-C2-C3-C4 -63°; C2-C3-C4-N5 -180°; C3-C4-N5-H15 -172°; C3-C4-N6-H17 173° | 0.46 |

## CCC[C@H](N)O

| conformer | shape | ΔE (kcal/mol) |
| --- | --- | --- |
| 1 | C1-C2-C3-C4 179°; C2-C3-C4-N5 -175°; C3-C4-N5-H15 -64°; C3-C4-O6-H17 -174° | 0.00 |
| 2 | C1-C2-C3-C4 -179°; C2-C3-C4-N5 -64°; C3-C4-N5-H15 180°; C3-C4-O6-H17 -55° | 0.16 |